Computed positions (nm), a relaxed molecule. Atoms in no particular order

atom x y z
H1 -0.0457 -0.0537 -0.1883
C2 -0.1317 0.0785 0.0730
H3 -0.0781 0.2796 0.0045
H4 0.2729 -0.3128 -0.0299
C5 -0.0811 -0.0551 0.0205
C6 -0.2770 0.0730 0.1138
C7 0.0379 0.1223 -0.0949
C8 -0.0917 0.1792 -0.0351
H9 -0.0727 0.0970 0.1635
H10 0.3773 -0.1810 -0.0810
H11 -0.3103 0.1670 0.1571
Cl12 -0.3838 0.0407 -0.0262
C13 0.3107 -0.2149 -0.0018
O14 0.1254 -0.1125 -0.1028
H15 0.0599 0.1626 -0.1934
C16 0.0110 -0.0277 -0.0987
H17 0.1219 0.1424 -0.0288
H18 0.3641 -0.2206 0.0923
H19 -0.1695 0.1833 -0.1113
O20 0.1686 -0.0556 0.1101
C21 0.1963 -0.1195 0.0116
O22 -0.1110 -0.1640 0.0619
H23 -0.2934 -0.0082 0.1840

Bonds of each atom but hydrogen, with their lengths:
C2: C5 0.1522, C6 0.1510, C8 0.1531, H9 0.1096
C5: C2 0.1522, C16 0.1531, O22 0.1203
C6: C2 0.1510, H11 0.1087, Cl12 0.1790, H23 0.1086
C7: C8 0.1537, H15 0.1087, C16 0.1524, H17 0.1088
C8: C2 0.1531, H3 0.1088, C7 0.1537, H19 0.1090
Cl12: C6 0.1790
C13: H4 0.1086, H10 0.1089, H18 0.1083, C21 0.1496
O14: C16 0.1425, C21 0.1348
C16: H1 0.1092, C5 0.1531, C7 0.1524, O14 0.1425
O20: C21 0.1206
C21: C13 0.1496, O14 0.1348, O20 0.1206
O22: C5 0.1203

Double bonds: C5=O22, O20=C21

C2 [C@@H]: H9, C6, C5 clockwise seen from C8

SMILES: CC(=O)O[C@@H]1CC[C@@H](CCl)C1=O

Atoms in the order of the SMILES: C13, C21, O20, O14, C16, C7, C8, C2, C6, Cl12, C5, O22